## Calculated enthalpies of isomers (gas phase, 298.15 K)

### C12H18N4O4S (±4 kJ/mol)

isomer,ΔH relative to the lowest isomer listed (kJ/mol)
COC(=O)[C@@H]1N[C@](C)(C(=O)Nc2ncon2)SCC[C@@H]1C,0.0
CN(C)[C@@H](CS(C)(=O)=O)c1nc2ncc(CCO)nc2o1,39.1
CC(C)(C[N+](=O)[O-])c1cc(NC(=O)[C@@H]2NCCCO2)ns1,173.3
C=CNN[C@@]12CCS[C@](NC(C)=O)(C(=O)C=O)[C@]1(O)NC2,171.7
C=CO[C@@H](Oc1ncns1)[C@H](/C=N/O)[C@@H]1CC[C@@H](N)CO1,226.2

### C5H11N3S (±0.8 kJ/mol)

isomer,ΔH relative to the lowest isomer listed (kJ/mol)
C1NC[C@@H]2CNS[C@H]2N1,20.7
C1NC[C@@H]2CNS[C@@H]2N1,0.0